# Tautomeric equilibria (calculated, gas phase, 298.15 K, ±0.6 kcal/mol)

| tautomer A | tautomer B | ΔH (A to B) (kcal/mol) | ΔG (A to B) (kcal/mol) | B at equilibrium (%) |
| --- | --- | --- | --- | --- |
| CC(=O)NC(O)=C(O)OCN=C(C)O | CC(=O)NCOC(=O)C(O)NC(C)=O | -37.1 | -37.7 | >99 |
| CC(=O)NCOC(=O)C(O)N=C(C)O | CC(=O)NCOC(=O)C(O)NC(C)=O | -13.0 | -14.0 | >99 |
| C=C(O)NC(=O)C(O)OCN=C(C)O | CC(=O)NCOC(=O)C(O)NC(C)=O | -35.7 | -36.1 | >99 |
| C=C(O)NC(O)C(=O)OCNC(C)=O | CC(=O)NCOC(=O)C(O)NC(C)=O | -26.0 | -26.4 | >99 |
| CC(O)=CCOC(=O)OCC1CC1 | CC(=O)CCOC(=O)OCC1CC1 | -5.7 | -7.2 | >99 |
| C=C(O)CCOC(=O)OCC1CC1 | CC(=O)CCOC(=O)OCC1CC1 | -11.5 | -12.5 | >99 |
| CC(C)c1cccc(C(=O)OC=C(O)O)c1 | CC(C)c1cccc(C(=O)OCC(=O)O)c1 | -24.2 | -24.4 | >99 |
| COCOC(O)C(N)=CN | COCOC(=O)C(N)CN | -19.0 | -19.1 | >99 |
| COCOC(O)C(=N)CN | COCOC(=O)C(N)CN | -15.0 | -15.4 | >99 |
| COCOC(O)C(N)C=N | COCOC(=O)C(N)CN | -19.3 | -20.1 | >99 |
| COCOC(O)=C(N)CN | COCOC(=O)C(N)CN | -20.3 | -20.8 | >99 |